# Calculated binding of pairs of molecules (isolated molecules, best geometry found, against the relaxed molecules far apart, from a machine-learned potential, ±0.1 kcal/mol)

pair: energy gained on contact (kcal/mol) | closest contact
[F-] with CC(C)(C)C: 15.0 | F···H 2.11 Å